**Conformers (computed, isolated molecules, atoms numbered as in the SMILES, hydrogens last, from a machine-learned potential, ±0.4 kJ/mol)**

**CN(C)[C@@H]1C[C@@H]2Nc3ccccc3[C@@H]2CC[C@@H]1Br**

conformer: shape | ΔE (kJ/mol)
- 1: C1-N2-C4-C5 62° | 0.0
- 2: C1-N2-C4-C5 55° | 4.2
- 3: C1-N2-C4-C5 172° | 4.9
- 4: C1-N2-C4-C5 164° | 5.2
- 5: C1-N2-C4-C5 55° | 9.5

**CN(C)[C@@H]1C[C@@H]2Nc3ccccc3[C@H]2CC[C@@H]1Br**

- 1: C1-N2-C4-C5 -167° | 0.0
- 2: C1-N2-C4-C5 40° | 0.5
- 3: C1-N2-C4-C5 -57° | 2.3
- 4: C1-N2-C4-C5 -163° | 6.4
- 5: C1-N2-C4-C5 -166° | 10.9